Relaxed molecules: calculated positions (pm); atoms in the order of the SMILES, hydrogens last

atom  x (pm)  y (pm)  z (pm)
C1    -22.1   -101.1  290.9
C2    -46.6   28.3    218.6
O3    -42.3   136.7   273.0
C4    -76.6   21.0    72.7
O5    -108.1  -108.8  17.9
C6    13.8    -51.2   -20.7
N7    31.3    -20.0   -157.5
C8    -78.9   52.0    -218.7
C9    158.7   45.3    -181.5
H10   -112.6  -161.6  288.0
H11   6.3     -80.1   393.5
H12   55.7    -159.2  241.3
H13   -135.9  103.1   34.3
H14   102.0   -98.7   21.2
H15   -83.4   156.9   -186.7
H16   -172.6  2.9     -193.9
H17   -66.2   49.8    -326.7
H18   175.7   51.4    -288.8
H19   162.5   146.9   -139.9
H20   239.2   -13.4   -137.5

Bonds of each atom but hydrogen, with their lengths:
C1: C2 150.2, H10 108.9, H11 108.5, H12 109.0
C2: C1 150.2, O3 121.4, C4 149.1
O3: C2 121.4
C4: C2 149.1, O5 144.4, C6 148.7, H13 108.3
O5: C4 144.4, C6 140.2
C6: C4 148.7, O5 140.2, N7 141.4, H14 108.6
N7: C6 141.4, C8 145.2, C9 145.2
C8: N7 145.2, H15 109.8, H16 108.7, H17 108.8
C9: N7 145.2, H18 108.8, H19 109.9, H20 108.9

Double bond: C2=O3

SMILES: CC(=O)[C@@H]1O[C@H]1N(C)C


atom  x (pm)  y (pm)  z (pm)
C1    -155.8  285.5   86.1
C2    -153.0  156.4   49.2
C3    -26.5   88.5    25.4
C4    -13.7   -40.4   -10.8
C5    112.2   -105.4  -36.3
C6    142.5   -233.4  -72.4
C7    284.7   -239.9  -84.0
C8    330.1   -115.7  -54.2
O9    226.8   -32.2   -24.8
C10   -281.7  83.1    28.3
Cl11  -311.4  -38.9   156.9
H12   -249.2  337.0   103.3
H13   -64.3   341.4   99.6
H14   63.0    148.3   37.8
H15   -100.5  -104.1  -21.4
H16   71.5    -312.6  -88.4
H17   344.9   -324.9  -110.7
H18   428.2   -72.2   -49.2
H19   -282.3  28.5    -65.7
H20   -365.9  151.4   31.2

Bonds of each atom but hydrogen, with their lengths:
C1: C2 134.3, H12 108.0, H13 108.1
C2: C1 134.3, C3 145.5, C10 149.6
C3: C2 145.5, C4 134.5, H14 108.4
C4: C3 134.5, C5 144.0, H15 108.2
C5: C4 144.0, C6 136.4, O9 136.5
C6: C5 136.4, C7 142.8, H16 107.6
C7: C6 142.8, C8 135.6, H17 107.5
C8: C7 135.6, O9 136.0, H18 107.4
O9: C5 136.5, C8 136.0
C10: C2 149.6, Cl11 179.7, H19 108.7, H20 108.5
Cl11: C10 179.7

Double bonds: C1=C2, C3=C4
Aromatic bonds: C5:C6, C5:O9, C6:C7, C7:C8, C8:O9

SMILES: C=C(/C=C/c1ccco1)CCl